Bond dissociation enthalpy by substituent (calculated, isolated molecules, 298.15 K, ±3 kJ/mol):

substituent: molecule; product; bond dissociation enthalpy (kJ/mol)
carbamoyl: CC(C)CCc1cccc(C(N)=O)c1; CC(C)CCc1[c]c(C(N)=O)ccc1 + [H]; 463.2
dimethylamino: CC(C)CCc1cccc(N(C)C)c1; CC(C)CCc1[c]c(N(C)C)ccc1 + [H]; 463.5
tert-butyl: CC(C)CCc1cccc(C(C)(C)C)c1; CC(C)CCc1[c]c(C(C)(C)C)ccc1 + [H]; 464.0
isopropyl: CC(C)CCc1cccc(C(C)C)c1; CC(C)CCc1[c]c(C(C)C)ccc1 + [H]; 466.6
acetyl: CC(=O)c1cccc(CCC(C)C)c1; CC(=O)c1[c]c(CCC(C)C)ccc1 + [H]; 466.7
cyclopropyl: CC(C)CCc1cccc(C2CC2)c1; CC(C)CCc1[c]c(C2CC2)ccc1 + [H]; 467.5
vinyl: C=Cc1cccc(CCC(C)C)c1; C=Cc1[c]c(CCC(C)C)ccc1 + [H]; 467.9
benzyl: CC(C)CCc1cccc(Cc2ccccc2)c1; CC(C)CCc1[c]c(Cc2ccccc2)ccc1 + [H]; 468.8
phenyl: CC(C)CCc1cccc(-c2ccccc2)c1; CC(C)CCc1[c]c(-c2ccccc2)ccc1 + [H]; 469.1
ethyl: CCc1cccc(CCC(C)C)c1; CCc1[c]c(CCC(C)C)ccc1 + [H]; 469.1
aminomethyl: CC(C)CCc1cccc(CN)c1; CC(C)CCc1[c]c(CN)ccc1 + [H]; 469.3
methyl: Cc1cccc(CCC(C)C)c1; Cc1[c]c(CCC(C)C)ccc1 + [H]; 469.5
methylthio: CSc1cccc(CCC(C)C)c1; CSc1[c]c(CCC(C)C)ccc1 + [H]; 469.5
methoxy: COc1cccc(CCC(C)C)c1; COc1[c]c(CCC(C)C)ccc1 + [H]; 469.7
H: CC(C)CCc1ccccc1; CC(C)CCc1[c]cccc1 + [H]; 469.9
mercapto: CC(C)CCc1cccc(S)c1; CC(C)CCc1[c]c(S)ccc1 + [H]; 470.8
amino: CC(C)CCc1cccc(N)c1; CC(C)CCc1[c]c(N)ccc1 + [H]; 472.5
hydroxymethyl: CC(C)CCc1cccc(CO)c1; CC(C)CCc1[c]c(CO)ccc1 + [H]; 472.8
hydroxy: CC(C)CCc1cccc(O)c1; CC(C)CCc1[c]c(O)ccc1 + [H]; 473.1
acetoxy: CC(=O)Oc1cccc(CCC(C)C)c1; CC(=O)Oc1[c]c(CCC(C)C)ccc1 + [H]; 473.9
acetamido: CC(=O)Nc1cccc(CCC(C)C)c1; CC(=O)Nc1[c]c(CCC(C)C)ccc1 + [H]; 474.4
methoxycarbonyl: COC(=O)c1cccc(CCC(C)C)c1; COC(=O)c1[c]c(CCC(C)C)ccc1 + [H]; 474.5
carboxy: CC(C)CCc1cccc(C(=O)O)c1; CC(C)CCc1[c]c(C(=O)O)ccc1 + [H]; 475.0
formyl: CC(C)CCc1cccc(C=O)c1; CC(C)CCc1[c]c(C=O)ccc1 + [H]; 475.0
ethynyl: C#Cc1cccc(CCC(C)C)c1; C#Cc1[c]c(CCC(C)C)ccc1 + [H]; 475.5
bromo: CC(C)CCc1cccc(Br)c1; CC(C)CCc1[c]c(Br)ccc1 + [H]; 475.7
trifluoromethyl: CC(C)CCc1cccc(C(F)(F)F)c1; CC(C)CCc1[c]c(C(F)(F)F)ccc1 + [H]; 475.9
methylsulfonyl: CC(C)CCc1cccc(S(C)(=O)=O)c1; CC(C)CCc1[c]c(S(C)(=O)=O)ccc1 + [H]; 476.8
chloro: CC(C)CCc1cccc(Cl)c1; CC(C)CCc1[c]c(Cl)ccc1 + [H]; 477.5
cyano: CC(C)CCc1cccc(C#N)c1; CC(C)CCc1[c]c(C#N)ccc1 + [H]; 477.7
fluoro: CC(C)CCc1cccc(F)c1; CC(C)CCc1[c]c(F)ccc1 + [H]; 480.7
nitro: CC(C)CCc1cccc([N+](=O)[O-])c1; CC(C)CCc1[c]c([N+](=O)[O-])ccc1 + [H]; 481.6